Bonds broken and formed (calculated, gas phase, 298.15 K, bond dissociation enthalpies in kJ/mol, machine-learned potential, ±2 kJ/mol):

NC(Br)C(=O)NCO + ClCl → NC(Cl)(Br)C(=O)NCO + Cl
Broken: C-H in NC(Br)C(=O)NCO 356, Cl-Cl in ClCl 242
Formed: C-Cl in NC(Cl)(Br)C(=O)NCO 272, H-Cl in Cl 431
ΔH = 598 - 703 = -105 kJ/mol